# Bond dissociation enthalpy by substituent, calculated (gas phase, 298.15 K, machine-learned potential, ±0.6 kcal/mol)

substituent: molecule | product | bond dissociation enthalpy (kcal/mol)
ethynyl: C#CCN(C)C(=O)CF | C#C[CH]N(C)C(=O)CF + [H] | 82.2
phenyl: CN(Cc1ccccc1)C(=O)CF | CN([CH]c1ccccc1)C(=O)CF + [H] | 87.3
carbamoyl: CN(CC(N)=O)C(=O)CF | CN([CH]C(N)=O)C(=O)CF + [H] | 91.0
methyl: CCN(C)C(=O)CF | C[CH]N(C)C(=O)CF + [H] | 93.7
nitro: CN(C[N+](=O)[O-])C(=O)CF | CN([CH][N+](=O)[O-])C(=O)CF + [H] | 93.8
ethyl: CCCN(C)C(=O)CF | CC[CH]N(C)C(=O)CF + [H] | 94.3
isopropyl: CC(C)CN(C)C(=O)CF | CC(C)[CH]N(C)C(=O)CF + [H] | 94.8
methoxy: COCN(C)C(=O)CF | CO[CH]N(C)C(=O)CF + [H] | 95.1
aminomethyl: CN(CCN)C(=O)CF | CN([CH]CN)C(=O)CF + [H] | 95.9
tert-butyl: CN(CC(C)(C)C)C(=O)CF | CN([CH]C(C)(C)C)C(=O)CF + [H] | 96.8
methylsulfonyl: CN(CS(C)(=O)=O)C(=O)CF | CN([CH]S(C)(=O)=O)C(=O)CF + [H] | 97.9
acetoxy: CC(=O)OCN(C)C(=O)CF | CC(=O)O[CH]N(C)C(=O)CF + [H] | 98.6